# Calculated conformers (isolated molecules, atoms numbered as in the SMILES, hydrogens last, ±0.004 eV)

## CC/N=C\C=C/C(F)(F)F

conformer	shape	relative energy (eV)
1	C1-C2-N3-C4 93°; N3-C4-C5-C6 180°; C5-C6-C7-F8 -59°	0.000
2	C1-C2-N3-C4 -96°; N3-C4-C5-C6 -176°; C5-C6-C7-F8 56°	0.001
3	C1-C2-N3-C4 179°; N3-C4-C5-C6 180°; C5-C6-C7-F8 -180°	0.004
4	C1-C2-N3-C4 -94°; N3-C4-C5-C6 -175°; C5-C6-C7-F8 2°	0.029

## CC/N=C\C=C\C(F)(F)F

conformer	shape	relative energy (eV)
1	C1-C2-N3-C4 92°; N3-C4-C5-C6 180°; C5-C6-C7-F8 -1°	0.000
2	C1-C2-N3-C4 179°; N3-C4-C5-C6 180°; C5-C6-C7-F8 -1°	0.008
3	C1-C2-N3-C4 146°; N3-C4-C5-C6 42°; C5-C6-C7-F8 -120°	0.131
4	C1-C2-N3-C4 109°; N3-C4-C5-C6 -48°; C5-C6-C7-F8 -122°	0.133

## CC/N=C/C=C/C1CC1

conformer	shape	relative energy (eV)
1	C1-C2-N3-C4 120°; N3-C4-C5-C6 179°; C5-C6-C7-C8 83°	0.000
2	C1-C2-N3-C4 120°; N3-C4-C5-C6 -179°; C5-C6-C7-C8 -15°	0.000
3	C1-C2-N3-C4 -120°; N3-C4-C5-C6 179°; C5-C6-C7-C8 26°	0.006
4	C1-C2-N3-C4 118°; N3-C4-C5-C6 8°; C5-C6-C7-C8 14°	0.119
5	C1-C2-N3-C4 -120°; N3-C4-C5-C6 0°; C5-C6-C7-C8 35°	0.129

## CC/N=C\C=C/C1CC1

conformer	shape	relative energy (eV)
1	C1-C2-N3-C4 89°; N3-C4-C5-C6 -180°; C5-C6-C7-C8 145°	0.000
2	C1-C2-N3-C4 179°; N3-C4-C5-C6 179°; C5-C6-C7-C8 77°	0.103

## CC/N=C\C=C\C1CC1

conformer	shape	relative energy (eV)
1	C1-C2-N3-C4 90°; N3-C4-C5-C6 180°; C5-C6-C7-C8 -83°	0.000
2	C1-C2-N3-C4 180°; N3-C4-C5-C6 -180°; C5-C6-C7-C8 -35°	0.001
3	C1-C2-N3-C4 170°; N3-C4-C5-C6 -179°; C5-C6-C7-C8 12°	0.002
4	C1-C2-N3-C4 91°; N3-C4-C5-C6 180°; C5-C6-C7-C8 -37°	0.003

## CC/N=C/C=C/[C@@H]1CO1

conformer	shape	relative energy (eV)
1	C1-C2-N3-C4 121°; N3-C4-C5-C6 -179°; C5-C6-C7-C8 -149°	0.000
2	C1-C2-N3-C4 -120°; N3-C4-C5-C6 -179°; C5-C6-C7-C8 -151°	0.000
3	C1-C2-N3-C4 120°; N3-C4-C5-C6 180°; C5-C6-C7-C8 68°	0.036
4	C1-C2-N3-C4 -117°; N3-C4-C5-C6 -180°; C5-C6-C7-C8 69°	0.036